Distorted molecules: calculated positions (Å) and forces (eV/Å, ±0.009); atoms in the order of the SMILES, hydrogens last

**CC(=O)Oc1ccc(-c2ccc(C)cc2)s1**

Energy above the relaxed shape: 4.674 eV

| atom | x (Å) | y (Å) | z (Å) | Fx (eV/Å) | Fy (eV/Å) | Fz (eV/Å) |
| --- | --- | --- | --- | --- | --- | --- |
| C1 | 3.480 | 2.673 | -4.460 | 2.648 | 0.134 | 2.054 |
| C2 | 2.264 | 1.910 | -4.059 | 3.469 | 2.914 | 3.410 |
| O3 | 1.424 | 1.508 | -4.706 | -4.327 | -2.312 | -4.327 |
| O4 | 2.189 | 1.825 | -2.689 | 1.016 | 1.064 | -0.558 |
| C5 | 1.074 | 1.355 | -2.142 | 0.727 | -2.107 | 3.968 |
| C6 | -0.150 | 0.901 | -2.484 | 0.511 | 0.239 | 0.480 |
| C7 | -0.880 | 0.207 | -1.495 | 0.950 | 0.745 | 2.577 |
| C8 | -0.073 | 0.215 | -0.287 | -5.812 | -4.124 | -0.561 |
| C9 | -0.686 | -0.595 | 0.909 | 5.125 | 2.979 | 2.750 |
| C10 | 0.028 | -0.298 | 2.140 | -3.441 | -1.253 | 1.603 |
| C11 | -0.553 | -0.860 | 3.445 | 2.723 | 2.409 | -6.864 |
| C12 | -1.579 | -1.664 | 3.280 | -4.630 | -4.723 | 2.553 |
| C13 | -2.069 | -2.366 | 4.658 | -5.345 | 3.088 | -3.260 |
| C14 | -2.306 | -2.104 | 2.053 | 12.291 | 9.555 | 2.530 |
| C15 | -1.683 | -1.546 | 0.981 | -2.458 | -0.530 | -4.232 |
| S16 | 1.484 | 0.774 | -0.397 | -0.065 | 1.230 | -2.073 |
| H17 | 4.372 | 2.114 | -3.935 | -1.476 | 1.096 | -1.113 |
| H18 | 3.562 | 3.752 | -4.059 | -0.597 | -1.798 | -0.567 |
| H19 | 3.633 | 2.654 | -5.522 | -0.094 | -0.017 | -0.344 |
| H20 | -0.447 | 1.142 | -3.424 | -1.264 | 0.272 | -2.535 |
| H21 | -1.980 | -0.115 | -1.532 | 2.088 | 0.534 | 0.003 |
| H22 | 0.774 | 0.476 | 2.234 | 0.223 | -0.078 | -0.323 |
| H23 | -0.053 | -0.593 | 4.294 | 0.770 | 0.270 | 2.313 |
| H24 | -2.860 | -3.154 | 4.383 | 1.637 | 0.687 | 0.711 |
| H25 | -2.739 | -1.542 | 5.203 | 1.585 | -1.682 | -0.794 |
| H26 | -1.282 | -2.633 | 5.233 | 2.133 | -1.183 | 1.757 |
| H27 | -2.987 | -2.681 | 2.092 | -8.596 | -7.348 | 0.209 |
| H28 | -2.112 | -1.774 | -0.022 | 0.213 | -0.061 | 0.631 |

Bond to hydrogen, length, relaxed length, force on H away from its neighbour:
C1–H17 1.176 1.087 -2.137
C1–H18 1.154 1.088 -1.921
C1–H19 1.073 1.084 0.327
C6–H20 1.015 1.074 2.783
C7–H21 1.147 1.079 -2.153
C10–H22 1.079 1.083 0.070
C11–H23 1.021 1.083 2.371
C13–H24 1.150 1.088 -1.767
C13–H25 1.194 1.090 -2.413
C13–H26 1.011 1.089 2.973
C14–H27 0.893 1.083 11.307
C15–H28 1.114 1.080 -0.637

**CO[C@H](Cc1ccc(Cl)cc1)N=O**

Energy above the relaxed shape: 0.452 eV

| atom | x (Å) | y (Å) | z (Å) | Fx (eV/Å) | Fy (eV/Å) | Fz (eV/Å) |
| --- | --- | --- | --- | --- | --- | --- |
| C1 | -0.067 | 0.738 | 2.979 | -0.007 | 0.002 | -0.029 |
| O2 | -0.374 | -0.263 | 2.020 | -0.015 | 0.022 | 0.014 |
| C3 | 0.734 | -0.822 | 1.422 | -0.048 | 0.035 | -0.169 |
| C4 | 0.326 | -1.497 | 0.120 | 0.533 | 0.655 | -1.016 |
| C5 | 0.018 | -0.466 | -1.013 | -5.685 | -2.320 | 6.133 |
| C6 | 0.862 | -0.121 | -1.915 | 3.647 | 1.085 | -3.432 |
| C7 | 0.536 | 0.826 | -2.880 | -0.405 | 0.661 | -0.575 |
| C8 | -0.726 | 1.402 | -2.858 | 0.708 | -0.085 | -0.293 |
| Cl9 | -1.145 | 2.580 | -4.056 | -0.021 | -0.003 | 0.014 |
| C10 | -1.659 | 1.045 | -1.893 | -0.339 | -0.342 | 0.604 |
| C11 | -1.317 | 0.099 | -0.936 | 1.369 | 0.307 | -1.163 |
| N12 | 1.425 | -1.885 | 2.245 | -0.019 | -0.013 | 0.067 |
| O13 | 0.884 | -2.110 | 3.296 | 0.022 | 0.010 | -0.055 |
| H14 | 0.517 | 0.335 | 3.805 | 0.011 | -0.016 | 0.024 |
| H15 | 0.479 | 1.559 | 2.508 | 0.001 | -0.001 | 0.004 |
| H16 | -1.015 | 1.105 | 3.357 | -0.005 | 0.007 | 0.006 |
| H17 | 1.528 | -0.084 | 1.242 | 0.012 | 0.002 | 0.013 |
| H18 | 1.158 | -2.111 | -0.225 | 0.045 | -0.127 | 0.138 |
| H19 | -0.510 | -2.159 | 0.348 | -0.091 | 0.169 | -0.211 |
| H20 | 1.843 | -0.577 | -1.932 | 0.086 | 0.043 | -0.092 |
| H21 | 1.246 | 1.111 | -3.642 | -0.021 | 0.020 | -0.005 |
| H22 | -2.637 | 1.503 | -1.896 | -0.024 | 0.030 | -0.023 |
| H23 | -2.035 | -0.179 | -0.177 | 0.245 | -0.144 | 0.046 |

Bond to hydrogen, length, relaxed length, force on H away from its neighbour:
C1–H14 1.089 1.089 0.030
C1–H15 1.093 1.093 -0.002
C1–H16 1.085 1.085 0.009
C3–H17 1.099 1.099 0.008
C4–H18 1.090 1.090 0.062
C4–H19 1.090 1.090 -0.077
C6–H20 1.082 1.082 0.061
C7–H21 1.080 1.080 -0.005
C10–H22 1.080 1.080 0.035
C11–H23 1.081 1.081 -0.093